## Bird cut from silicon carbide, C11H28Si13, heated, 1.5 ps at each temperature, computed

temperature (K),bonds left from before heating,pieces,outcome
300,100%,1,holds its shape
700,100%,1,holds its shape
1100,100%,1,holds its shape
1600,100%,1,holds its shape
2200,100%,1,holds its shape

Relaxed (Å):
Si (-4.21, 0.27, -0.29); C (-3.00, -0.68, -1.37); C (-3.24, 1.00, 1.14); Si (-2.18, -1.98, -0.28); Si (-1.93, 0.55, -2.34); Si (-2.36, -0.26, 2.15); Si (-1.87, 2.05, 0.42); C (-1.14, -1.06, 0.98); C (-0.89, 1.40, -1.06); C (-0.21, 2.42, 1.34); Si (0.14, -1.76, 2.19); Si (-0.03, 0.04, -0.08); Si (0.04, 3.89, 0.13); C (1.16, -3.10, 1.36); C (1.09, -1.16, -1.02); C (0.91, 1.29, 0.98); C (0.22, 2.57, -1.28); Si (2.20, -2.11, 0.18); Si (2.20, -0.36, -2.28); Si (1.70, 0.07, 2.18); Si (1.88, 2.02, -0.46); C (3.08, -0.81, 1.21); C (3.12, 0.90, -1.29); Si (4.17, 0.24, 0.12); H (-4.84, 1.36, -1.07); H (-5.28, -0.62, 0.21); H (-3.60, -1.22, -2.12); H (-3.89, 1.66, 1.73); H (-1.39, -2.93, -1.09); H (-3.24, -2.77, 0.40); H (-1.12, -0.19, -3.34); H (-2.83, 1.45, -3.10); H (-1.64, 0.38, 3.28); H (-3.25, -1.30, 2.72); H (-2.53, 3.31, 0.04); H (-0.26, 2.66, 2.40); H (-0.52, -2.19, 3.44); H (1.25, 4.72, 0.28); H (-1.06, 4.86, 0.10); H (0.53, -3.85, 0.87); H (1.80, -3.61, 2.09); H (0.44, -1.90, -1.52); H (0.26, 2.94, -2.30); H (3.16, -2.94, -0.59); H (3.09, -1.37, -2.90); H (1.44, 0.30, -3.37); H (2.18, 0.62, 3.46); H (2.68, 3.20, -0.08); H (3.71, -1.33, 1.94); H (3.75, 1.54, -1.92); H (4.75, 1.38, 0.86); H (5.29, -0.57, -0.41)